Electron affinities of radicals, computed (gas phase, 298.15 K, from a machine-learned potential, ±0.5 kcal/mol)

| radical | anion | electron affinity (kcal/mol) |
| --- | --- | --- |
| [NH]C(=O)C1COOO1 | [NH-]C(=O)C1COOO1 | 79.0 |